Geometry and vibrations, calculated (gas phase, Å, at the energy minimum)

CC(=O)N[C@H]1CC[C@@]2(Cl)CSCS[C@@H]12, C9H14ClNOS2:

28
CC(=O)N[C@H]1CC[C@@]2(Cl)CSCS[C@@H]12 C9H14ClNOS2
H -1.550 -0.015 -1.903
C 1.964 1.558 -1.352
H -0.786 -0.901 3.250
C -0.250 1.009 -0.494
H 0.587 0.416 -2.349
H 3.709 0.655 -2.141
H -2.284 -1.327 -0.149
H 1.033 -3.515 1.077
H -2.247 1.448 -1.228
C 0.065 0.063 0.685
H 3.449 2.316 -2.662
C 2.955 1.368 -2.471
N 0.732 1.009 -1.551
Cl -1.699 1.448 2.154
O 2.239 2.156 -0.328
C 0.612 -2.560 1.384
H 0.785 0.491 1.379
S -1.080 -2.861 1.912
C -1.317 -0.129 1.320
S 0.751 -1.461 -0.033
H 1.196 -2.172 2.220
H 2.498 1.002 -3.388
C -1.642 0.576 -0.992
H -0.282 2.016 -0.086
H -3.270 0.031 0.399
C -2.262 -0.275 0.132
H -2.466 -1.176 2.795
C -1.442 -1.171 2.422

Frequencies (harmonic, cm-1): 30, 48, 59, 74, 101, 143, 147, 202, 225, 250, 271, 294, 309, 334, 347, 383, 411, 429, 518, 579, 604, 641, 673, 694, 706, 755, 764, 792, 818, 838, 863, 916, 922, 960, 1009, 1012, 1038, 1060, 1090, 1107, 1158, 1163, 1178, 1200, 1218, 1235, 1252, 1275, 1290, 1294, 1302, 1328, 1332, 1367, 1392, 1409, 1434, 1463, 1479, 1483, 1494, 1505, 1537, 1749, 3049, 3056, 3057, 3061, 3076, 3101, 3107, 3116, 3119, 3130, 3135, 3138, 3155, 3646
Zero-point energy: 592 kJ/mol
Entropy at 298.15 K (vibrations below 60 cm^-1 counted as 60): 511.9 J/(mol K)
Rotational constants (GHz): 0.735, 0.382, 0.303

CC(=O)N[C@H]1CC[C@@]2(Sc3ncn[nH]3)NCO[C@H]3CCO[C@]32C1, C14H21N5O3S:

44
CC(=O)N[C@H]1CC[C@@]2(Sc3ncn[nH]3)NCO[C@H]3CCO[C@]32C1 C14H21N5O3S
S 1.587 1.781 -0.921
H 1.438 -2.023 -2.414
H -1.129 2.092 -1.685
N 0.057 3.858 -1.904
H 2.160 -0.186 0.816
H 1.870 4.299 0.634
C 1.398 -1.235 -1.663
C -0.977 0.430 2.796
H -0.517 -2.606 0.102
H 2.296 -0.627 -1.793
H -1.402 -4.666 0.029
C 0.917 3.379 -1.014
N -1.210 1.421 -0.931
H -0.246 -6.014 -0.035
H -0.890 -5.346 -1.527
C -0.566 -5.095 -0.519
H 0.157 0.109 -2.831
H -2.172 2.993 0.028
C 1.275 -0.824 0.817
H -0.747 -1.004 -1.810
H -0.910 -1.739 2.558
C 0.037 0.053 0.626
H -0.710 5.858 -2.040
C -1.718 2.038 0.279
O -1.153 -0.750 0.753
H -1.811 1.083 3.043
O -0.703 2.311 1.229
C -1.440 -0.877 2.146
C -0.112 1.118 1.727
H -0.412 0.247 3.706
N 0.654 5.517 -0.485
C 1.432 -1.881 -0.275
H 2.387 -2.388 -0.151
C -0.075 5.158 -1.527
O 1.687 -4.523 -1.079
C 0.149 -0.382 -1.858
H -2.467 1.383 0.730
H 0.859 1.418 2.111
N 1.274 4.364 -0.171
C -0.012 0.679 -0.775
H -2.510 -1.052 2.235
C 0.618 -4.163 -0.614
N 0.412 -2.908 -0.138
H 1.228 -1.305 1.797

Frequencies (harmonic, cm-1): 11, 36, 48, 55, 64, 84, 95, 102, 128, 138, 157, 188, 210, 233, 270, 288, 294, 315, 322, 352, 371, 385, 409, 436, 452, 490, 501, 520, 538, 556, 572, 580, 616, 665, 674, 683, 690, 692, 718, 732, 793, 798, 841, 858, 867, 890, 900, 906, 957, 973, 976, 979, 991, 1008, 1024, 1026, 1044, 1053, 1060, 1070, 1076, 1090, 1115, 1122, 1131, 1152, 1165, 1170, 1198, 1205, 1217, 1237, 1241, 1256, 1259, 1270, 1278, 1297, 1306, 1311, 1324, 1342, 1346, 1361, 1368, 1374, 1384, 1393, 1397, 1403, 1412, 1434, 1462, 1480, 1480, 1484, 1494, 1495, 1500, 1519, 1526, 1536, 1538, 1543, 1739, 3022, 3034, 3043, 3046, 3051, 3055, 3080, 3092, 3097, 3100, 3104, 3107, 3112, 3129, 3136, 3138, 3148, 3271, 3506, 3614, 3673
Zero-point energy: 961 kJ/mol
Entropy at 298.15 K (vibrations below 60 cm^-1 counted as 60): 621.8 J/(mol K)
Rotational constants (GHz): 0.541, 0.165, 0.144

CC(=O)N[C@H]1CC[C@]23CCNC[C@H]2CC[C@@]13N(C)C, C15H27N3O:

46
CC(=O)N[C@H]1CC[C@]23CCNC[C@H]2CC[C@@]13N(C)C C15H27N3O
C -1.532 -0.236 -0.682
C 1.280 -2.674 -0.652
H -0.599 -1.172 -2.926
H 0.564 1.840 1.233
H 1.378 0.107 -2.141
H 1.247 -2.891 0.411
C -2.064 -0.975 0.581
H 2.556 1.423 0.107
H -1.689 0.262 4.315
H -1.793 0.820 -0.677
H -0.513 4.125 -1.702
H -0.276 -2.912 -2.812
H -1.378 3.693 -3.194
H -1.145 1.462 1.044
H 0.699 2.529 -0.688
C -0.211 1.111 1.475
H 3.084 -0.092 -0.578
H -2.566 -1.898 0.302
H 1.050 -1.763 -3.016
O -0.261 1.373 -3.441
H -0.247 -1.520 3.539
H 0.321 4.154 -3.262
H 2.134 -1.339 1.177
H -0.636 2.100 3.333
H 0.555 0.802 3.474
C -0.018 -0.452 -0.574
C 2.224 0.413 -0.141
C 0.198 -0.299 0.953
H -1.966 -1.823 3.245
H -2.776 -0.355 1.125
H -0.511 -2.310 1.303
C 0.078 -1.921 -2.528
C -1.131 -1.171 2.982
N 0.163 -1.848 -1.071
C -0.034 2.180 -2.554
C 1.722 -0.339 1.127
C -0.841 -1.290 1.494
C 1.060 0.481 -1.171
H 2.269 -2.262 -0.903
N -1.481 0.199 3.328
N 0.625 1.844 -1.417
C -0.430 3.633 -2.669
H 1.189 -3.624 -1.178
H -1.944 -0.658 -1.592
H 2.040 0.177 2.032
C -0.389 1.096 2.988

Frequencies (harmonic, cm-1): 39, 51, 60, 75, 121, 140, 161, 173, 201, 209, 217, 240, 270, 286, 300, 325, 343, 354, 374, 390, 396, 405, 422, 450, 480, 492, 536, 560, 576, 594, 624, 643, 649, 712, 745, 787, 810, 823, 834, 888, 890, 912, 932, 940, 963, 975, 982, 985, 1013, 1018, 1027, 1056, 1058, 1068, 1082, 1089, 1092, 1107, 1125, 1128, 1158, 1175, 1183, 1185, 1194, 1201, 1216, 1234, 1240, 1252, 1259, 1270, 1288, 1289, 1296, 1302, 1307, 1323, 1326, 1337, 1343, 1361, 1365, 1393, 1396, 1414, 1431, 1451, 1476, 1479, 1483, 1486, 1491, 1492, 1496, 1498, 1501, 1512, 1512, 1513, 1523, 1532, 1544, 1544, 1738, 2929, 2936, 2942, 2960, 3049, 3052, 3052, 3064, 3064, 3066, 3072, 3077, 3078, 3084, 3090, 3095, 3115, 3119, 3128, 3130, 3132, 3144, 3158, 3160, 3163, 3538, 3661
Zero-point energy: 1096 kJ/mol
Entropy at 298.15 K (vibrations below 60 cm^-1 counted as 60): 563.2 J/(mol K)
Rotational constants (GHz): 0.553, 0.335, 0.279

CC(=O)N[C@H]1CC[C@H]2[C@H](C1)OSCC[C@H]2N(C)c1cnc[nH]1, C15H24N4O2S:

46
CC(=O)N[C@H]1CC[C@H]2[C@H](C1)OSCC[C@H]2N(C)c1cnc[nH]1 C15H24N4O2S
C 0.481 -0.654 -4.604
H 2.474 0.524 2.567
N -0.906 0.676 2.481
H -0.940 0.669 -0.367
H -0.971 -0.031 4.496
N -3.648 -1.373 1.206
H -2.083 -2.120 2.469
C -1.997 0.005 1.899
C 1.004 -1.845 -1.149
H -0.586 -0.960 -2.283
S 1.710 2.719 0.637
C 0.416 0.090 2.207
H 0.798 -2.301 0.948
C 1.491 2.425 2.398
H -0.676 -1.732 0.186
C 1.266 -0.875 -5.874
H 2.032 -1.395 -3.502
H -2.789 1.671 0.870
H 1.444 0.926 3.919
H 1.825 0.777 -1.619
N -2.892 0.702 1.117
H 2.190 -1.427 -5.716
H 2.319 2.969 2.860
C -3.855 -0.169 0.723
H 0.315 1.304 -2.381
C -1.145 0.882 3.911
C 0.490 -0.829 -2.156
H 0.761 -2.853 -1.486
C 1.512 0.967 2.830
H -4.676 0.120 0.092
O 0.243 2.209 0.076
C -2.494 -1.271 1.952
H 0.563 2.916 2.689
H -0.507 1.673 4.301
C 0.747 0.597 -1.672
H 0.639 -1.415 -6.580
C 0.137 0.823 -0.299
H 1.498 0.094 -6.309
C 0.404 -1.581 0.228
N 1.085 -1.064 -3.458
O -0.626 -0.142 -4.609
C 0.727 -0.160 0.710
H 0.490 -0.891 2.706
H 2.097 -1.771 -1.091
H 1.814 -0.062 0.629
H -2.180 1.184 4.048

Frequencies (harmonic, cm-1): 12, 28, 39, 47, 61, 69, 87, 106, 131, 133, 170, 179, 198, 218, 234, 255, 270, 275, 307, 346, 359, 361, 398, 414, 429, 435, 454, 465, 490, 521, 543, 586, 591, 630, 641, 669, 683, 688, 725, 733, 741, 803, 827, 841, 854, 873, 894, 917, 923, 945, 955, 964, 1001, 1006, 1015, 1033, 1046, 1059, 1066, 1079, 1093, 1100, 1114, 1129, 1138, 1141, 1143, 1149, 1158, 1192, 1206, 1216, 1236, 1250, 1263, 1270, 1284, 1302, 1307, 1323, 1328, 1330, 1341, 1361, 1369, 1381, 1384, 1391, 1392, 1400, 1405, 1416, 1426, 1437, 1442, 1462, 1480, 1490, 1491, 1495, 1500, 1500, 1506, 1507, 1522, 1546, 1614, 1743, 2917, 2974, 3003, 3018, 3023, 3039, 3042, 3048, 3056, 3061, 3082, 3082, 3083, 3095, 3096, 3105, 3106, 3138, 3140, 3149, 3250, 3262, 3643, 3650
Zero-point energy: 1032 kJ/mol
Entropy at 298.15 K (vibrations below 60 cm^-1 counted as 60): 635.0 J/(mol K)
Rotational constants (GHz): 0.368, 0.187, 0.148

CC(=O)N[C@H]1CC[C@H]2[C@@H](N(C)c3cnc[nH]3)CCSO[C@H]2C1, C15H24N4O2S:

46
CC(=O)N[C@H]1CC[C@H]2[C@@H](N(C)c3cnc[nH]3)CCSO[C@H]2C1 C15H24N4O2S
H 3.859 -4.874 0.165
H 1.352 3.146 -0.760
H 0.288 3.156 1.535
C -2.355 2.553 -0.326
C -3.471 2.485 0.467
H -1.297 3.930 1.604
H 4.233 -4.016 1.653
C 2.206 -3.869 1.037
C -0.638 -2.244 -0.586
O 1.660 -4.672 1.775
C -0.774 3.009 1.358
C 3.680 -3.955 0.719
N 1.540 -2.856 0.421
H -1.137 2.221 2.029
H -1.331 -0.605 -1.749
H -1.475 0.277 0.322
H 2.077 -2.161 -0.071
C 1.318 2.066 -0.595
H -4.803 2.305 -2.425
H -0.436 1.591 -1.674
N -0.996 2.710 -0.048
N -2.826 2.478 -1.618
C 0.400 -0.160 1.206
H 1.769 1.871 0.378
C 0.134 -2.604 0.681
C -0.464 -0.824 -1.121
C 2.139 1.396 -1.687
H -1.106 -1.472 2.018
H -0.418 -2.951 -1.386
H 0.292 0.595 1.985
H 3.196 1.659 -1.596
C -4.187 2.381 -1.545
N -4.611 2.384 -0.311
H 1.460 -0.206 0.962
C -0.149 1.642 -0.620
C -0.431 0.242 -0.020
H -3.526 2.518 1.540
H 0.515 -1.788 2.629
H -2.279 2.583 -2.452
O 0.596 -0.732 -2.115
H -0.251 -3.546 1.067
S 2.151 -0.399 -1.693
H -1.699 -2.350 -0.345
H 1.804 1.715 -2.676
H 4.039 -3.111 0.133
C -0.049 -1.517 1.737

Frequencies (harmonic, cm-1): 11, 26, 42, 50, 55, 65, 82, 103, 126, 153, 174, 198, 210, 226, 252, 274, 283, 305, 312, 324, 352, 382, 403, 412, 444, 450, 456, 487, 498, 525, 548, 586, 611, 641, 656, 671, 675, 692, 708, 714, 739, 807, 808, 814, 829, 844, 875, 916, 920, 933, 954, 962, 992, 995, 1012, 1020, 1027, 1044, 1054, 1061, 1074, 1105, 1115, 1117, 1130, 1140, 1144, 1154, 1160, 1185, 1214, 1225, 1232, 1248, 1278, 1281, 1293, 1304, 1316, 1327, 1333, 1341, 1359, 1361, 1375, 1382, 1394, 1397, 1400, 1404, 1410, 1415, 1425, 1446, 1452, 1459, 1466, 1480, 1492, 1494, 1496, 1498, 1511, 1522, 1536, 1559, 1625, 1743, 2982, 2987, 3027, 3031, 3032, 3033, 3044, 3046, 3054, 3064, 3085, 3092, 3095, 3098, 3101, 3104, 3110, 3138, 3144, 3148, 3260, 3268, 3589, 3674
Zero-point energy: 1034 kJ/mol
Entropy at 298.15 K (vibrations below 60 cm^-1 counted as 60): 631.2 J/(mol K)
Rotational constants (GHz): 0.484, 0.158, 0.142

CC(=O)N[C@H]1CC[C@@H]2[C@H]1[C@@H](S(=O)(=O)c1ccoc1)CC[C@H]2O, C15H21NO5S:

43
CC(=O)N[C@H]1CC[C@@H]2[C@H]1[C@@H](S(=O)(=O)c1ccoc1)CC[C@H]2O C15H21NO5S
H -0.969 -1.677 0.698
C -2.543 3.674 0.721
N -1.220 1.675 1.025
H 3.778 -2.116 -0.541
C 0.485 -2.361 -0.747
S -1.648 -0.795 -1.296
C -0.093 -0.152 -3.584
H -0.169 -3.132 -1.145
H -1.293 2.325 -1.750
H -3.068 4.012 1.613
H -3.191 2.996 0.168
O -0.305 3.684 1.564
C 0.528 -0.107 0.412
H 0.891 -3.403 1.096
H -2.027 1.200 0.654
H 1.054 -1.940 -1.578
H 0.978 0.403 -0.440
H 0.707 1.636 1.598
C -1.245 3.028 1.145
O -2.041 -1.984 -1.991
H 0.092 -1.155 -3.922
C -0.076 0.899 1.417
C 0.314 1.003 -4.158
C 1.625 -0.686 1.338
C 2.385 -1.884 0.810
C -0.363 -1.253 -0.112
H -0.269 0.720 3.574
O 3.236 -1.391 -0.224
H 2.030 -3.753 -0.188
C -0.265 0.076 2.697
O -2.661 -0.031 -0.614
C -0.855 1.605 -2.417
H -1.228 -0.437 2.667
O -0.145 2.080 -3.457
H 0.547 -1.950 2.758
C 0.909 -0.924 2.683
H 0.898 1.228 -5.030
H -2.317 4.550 0.118
H 1.594 -0.769 3.514
H 2.360 0.110 1.472
H 2.993 -2.296 1.622
C -0.861 0.246 -2.441
C 1.447 -2.952 0.271

Frequencies (harmonic, cm-1): 12, 30, 38, 56, 68, 72, 93, 96, 118, 150, 160, 199, 204, 214, 235, 240, 278, 292, 327, 344, 351, 372, 391, 422, 443, 459, 510, 537, 546, 571, 574, 586, 615, 617, 655, 686, 692, 713, 754, 791, 827, 835, 858, 870, 876, 887, 898, 919, 944, 966, 979, 991, 1007, 1015, 1037, 1045, 1047, 1057, 1059, 1082, 1104, 1105, 1126, 1136, 1145, 1174, 1190, 1196, 1199, 1233, 1240, 1242, 1251, 1257, 1266, 1277, 1294, 1302, 1311, 1315, 1345, 1351, 1353, 1360, 1379, 1393, 1397, 1399, 1402, 1412, 1424, 1442, 1484, 1488, 1498, 1500, 1502, 1521, 1537, 1583, 1591, 1740, 3003, 3026, 3035, 3048, 3051, 3051, 3056, 3061, 3076, 3078, 3083, 3101, 3120, 3131, 3132, 3147, 3273, 3294, 3300, 3583, 3836
Zero-point energy: 937 kJ/mol
Entropy at 298.15 K (vibrations below 60 cm^-1 counted as 60): 625.7 J/(mol K)
Rotational constants (GHz): 0.296, 0.271, 0.194